Distorted molecules, calculated positions (bohr) and forces (hartree/bohr, ±0.00018). Atoms in the order of the SMILES, hydrogens last

C=C(/C=C/B(O)O)OC:

Energy above the relaxed shape: 0.0102 hartree

atom x y z Fx Fy Fz
C1 -2.240 3.971 -1.019 -0.0072 -0.1312 -0.0131
C2 -0.584 2.107 -0.176 -0.0156 0.0399 -0.0066
C3 -0.942 -0.600 -0.577 -0.0045 0.0045 -0.0023
C4 0.655 -2.413 0.199 0.0005 0.0008 0.0004
B5 0.136 -5.251 -0.299 -0.0005 -0.0004 -0.0002
O6 1.888 -6.962 0.533 0.0000 -0.0008 -0.0001
O7 -2.039 -5.913 -1.536 0.0001 -0.0002 0.0000
O8 1.558 2.657 1.114 0.0024 -0.0028 0.0010
C9 2.039 5.246 1.554 0.0002 -0.0008 0.0006
H10 -2.052 5.821 -0.783 0.0081 0.0728 0.0097
H11 -3.895 3.135 -2.044 0.0164 0.0171 0.0108
H12 -2.648 -1.109 -1.589 0.0000 0.0000 0.0001
H13 2.346 -1.843 1.200 0.0003 0.0000 0.0002
H14 1.497 -8.697 0.190 0.0002 0.0009 0.0002
H15 -2.270 -7.689 -1.790 0.0000 0.0003 0.0000
H16 3.804 5.331 2.594 -0.0001 0.0001 0.0000
H17 2.230 6.273 -0.224 -0.0001 -0.0001 -0.0004
H18 0.530 6.096 2.673 0.0000 -0.0002 -0.0001

C=C(/C=C\S(C)(=O)=O)CC(C)=O:

Energy above the relaxed shape: 0.0161 hartree

atom x y z Fx Fy Fz
C1 2.385 -5.191 -1.360 0.0379 -0.0345 -0.0035
C2 1.154 -3.231 -0.402 0.0029 0.0066 -0.0007
C3 -1.501 -3.151 -0.998 -0.0567 0.0269 0.0006
C4 -3.568 -1.570 -0.506 0.0633 -0.0183 0.0010
S5 -3.814 1.295 1.207 0.0366 -0.0464 -0.0097
C6 -3.838 3.505 -1.199 0.0238 0.0006 -0.0061
O7 -6.252 1.066 2.290 -0.0182 0.0142 0.0175
O8 -1.540 1.628 2.706 -0.0217 0.0076 -0.0037
C9 2.599 -1.323 1.079 -0.0155 -0.0026 0.0104
C10 2.650 1.206 -0.132 0.0103 0.0357 -0.0063
C11 3.936 3.311 1.353 0.0129 -0.0390 0.0217
O12 1.866 1.653 -2.244 -0.0040 -0.0090 0.0005
H13 4.451 -5.456 -0.931 -0.0242 0.0039 -0.0076
H14 1.507 -6.729 -2.454 0.0023 0.0124 0.0064
H15 -2.062 -4.751 -2.182 0.0010 0.0035 0.0052
H16 -5.346 -2.124 -1.215 -0.0172 -0.0053 -0.0079
H17 -4.044 5.225 -0.199 -0.0018 0.0236 0.0059
H18 -5.452 3.181 -2.357 -0.0095 -0.0032 -0.0102
H19 -2.003 3.446 -2.223 -0.0149 -0.0010 0.0069
H20 4.549 -1.871 1.379 0.0032 -0.0059 -0.0009
H21 1.717 -1.122 2.936 0.0041 0.0028 -0.0001
H22 2.846 3.707 3.043 -0.0030 0.0010 0.0017
H23 5.803 2.564 2.034 -0.0139 0.0096 -0.0066
H24 4.178 4.959 0.265 0.0023 0.0167 -0.0144

Nc1ccc(CC(=O)c2ccccc2)cc1:

Energy above the relaxed shape: 0.1022 hartree

atom x y z Fx Fy Fz
N1 -1.506 8.533 -2.092 -0.1599 -0.1204 -0.1857
C2 -0.813 5.922 -2.351 0.0188 0.0631 0.0367
C3 -2.211 4.021 -3.391 -0.0677 0.0182 -0.0477
C4 -1.374 1.610 -3.624 0.0087 0.0210 0.0009
C5 1.010 1.246 -2.679 -0.0278 -0.1620 -0.0439
C6 2.089 -1.556 -2.882 -0.0610 -0.0053 -0.0020
C7 2.919 -2.606 -0.374 0.0582 0.0037 0.0024
O8 5.243 -2.692 -0.016 -0.0305 -0.0013 0.0024
C9 1.158 -3.487 1.625 -0.0135 0.0250 -0.0592
C10 -1.384 -3.368 1.153 -0.0497 0.0096 0.0071
C11 -3.108 -4.219 3.010 -0.0139 0.0139 -0.0274
C12 -2.117 -5.193 5.209 -0.0767 -0.0178 0.0287
C13 0.404 -5.430 5.571 -0.0091 -0.0058 0.0462
C14 1.923 -4.447 3.821 0.1284 -0.0284 0.0267
C15 2.294 2.835 -1.407 0.0840 0.1038 0.0527
C16 1.473 5.395 -1.307 0.0323 -0.0453 0.0224
H17 -0.968 9.379 -0.791 0.0647 0.0896 0.1550
H18 -3.629 8.604 -2.266 0.0706 0.0079 0.0082
H19 -4.007 4.491 -4.439 0.0166 -0.0009 0.0193
H20 -2.432 0.214 -4.604 -0.0049 -0.0096 -0.0042
H21 3.586 -1.665 -4.194 0.0231 0.0022 -0.0083
H22 0.581 -2.884 -3.722 0.0166 0.0227 0.0135
H23 -2.190 -2.352 -0.454 0.0080 -0.0087 0.0010
H24 -5.223 -4.027 2.673 0.0332 -0.0036 0.0073
H25 -3.574 -5.797 6.683 0.0272 0.0061 -0.0188
H26 1.108 -6.118 7.371 0.0014 -0.0020 -0.0063
H27 4.116 -4.732 4.203 -0.0478 0.0138 -0.0138
H28 4.214 2.346 -0.657 -0.0225 0.0039 -0.0049
H29 2.624 6.655 -0.163 -0.0069 0.0066 -0.0084